# Conformers, computed (isolated molecules, atoms numbered as in the SMILES, hydrogens last, ±0.1 kcal/mol)

## COC(=O)/C=C\C(=O)OCS(C)(=O)=O

conformer	shape	ΔE (kcal/mol)
1	C1-O2-C3-O4 1°; O2-C3-C5-C6 66°; C5-C6-C7-O8 -156°; C6-C7-O9-C10 -180°; C7-O9-C10-S11 99°	0.00
2	C1-O2-C3-O4 1°; O2-C3-C5-C6 -180°; C5-C6-C7-O8 -103°; C6-C7-O9-C10 -177°; C7-O9-C10-S11 160°	0.77
3	C1-O2-C3-O4 0°; O2-C3-C5-C6 -178°; C5-C6-C7-O8 -99°; C6-C7-O9-C10 -175°; C7-O9-C10-S11 -90°	0.95
4	C1-O2-C3-O4 -5°; O2-C3-C5-C6 -89°; C5-C6-C7-O8 3°; C6-C7-O9-C10 180°; C7-O9-C10-S11 -96°	1.19
5	C1-O2-C3-O4 6°; O2-C3-C5-C6 70°; C5-C6-C7-O8 17°; C6-C7-O9-C10 178°; C7-O9-C10-S11 -95°	1.21

## COC(=O)/C=C/C(=O)OC[SiH3]

conformer	shape	ΔE (kcal/mol)
1	C1-O2-C3-O4 0°; O2-C3-C5-C6 180°; C5-C6-C7-O8 0°; C6-C7-O9-C10 180°; C7-O9-C10-Si11 -180°	0.00
2	C1-O2-C3-O4 0°; O2-C3-C5-C6 180°; C5-C6-C7-O8 1°; C6-C7-O9-C10 180°; C7-O9-C10-Si11 -86°	0.24
3	C1-O2-C3-O4 0°; O2-C3-C5-C6 0°; C5-C6-C7-O8 0°; C6-C7-O9-C10 -180°; C7-O9-C10-Si11 180°	0.61
4	C1-O2-C3-O4 0°; O2-C3-C5-C6 -1°; C5-C6-C7-O8 1°; C6-C7-O9-C10 179°; C7-O9-C10-Si11 -86°	0.86
5	C1-O2-C3-O4 0°; O2-C3-C5-C6 0°; C5-C6-C7-O8 -180°; C6-C7-O9-C10 -180°; C7-O9-C10-Si11 -180°	1.02

## COC(=O)/C=C\C(=O)OC[SiH3]

conformer	shape	ΔE (kcal/mol)
1	C1-O2-C3-O4 0°; O2-C3-C5-C6 -174°; C5-C6-C7-O8 -106°; C6-C7-O9-C10 -177°; C7-O9-C10-Si11 82°	0.00
2	C1-O2-C3-O4 0°; O2-C3-C5-C6 173°; C5-C6-C7-O8 107°; C6-C7-O9-C10 175°; C7-O9-C10-Si11 -177°	0.51
3	C1-O2-C3-O4 0°; O2-C3-C5-C6 -177°; C5-C6-C7-O8 -102°; C6-C7-O9-C10 -175°; C7-O9-C10-Si11 -178°	0.53
4	C1-O2-C3-O4 -7°; O2-C3-C5-C6 -78°; C5-C6-C7-O8 -7°; C6-C7-O9-C10 180°; C7-O9-C10-Si11 178°	0.79
5	C1-O2-C3-O4 0°; O2-C3-C5-C6 -175°; C5-C6-C7-O8 -104°; C6-C7-O9-C10 -178°; C7-O9-C10-Si11 -88°	1.16

## COC(=O)/C=C/Oc1ccccc1

conformer	shape	ΔE (kcal/mol)
1	C1-O2-C3-O4 0°; O2-C3-C5-C6 180°; C5-C6-O7-C8 -166°; C6-O7-C8-C9 -146°	0.00
2	C1-O2-C3-O4 0°; O2-C3-C5-C6 178°; C5-C6-O7-C8 1°; C6-O7-C8-C9 -97°	0.06
3	C1-O2-C3-O4 0°; O2-C3-C5-C6 0°; C5-C6-O7-C8 -163°; C6-O7-C8-C9 35°	0.70
4	C1-O2-C3-O4 -1°; O2-C3-C5-C6 -2°; C5-C6-O7-C8 0°; C6-O7-C8-C9 -96°	0.72

## COC(=O)/C=C\P(C)C

conformer	shape	ΔE (kcal/mol)
1	C1-O2-C3-O4 0°; O2-C3-C5-C6 -174°; C5-C6-P7-C8 -174°	0.00
2	C1-O2-C3-O4 2°; O2-C3-C5-C6 5°; C5-C6-P7-C8 -176°	1.70
3	C1-O2-C3-O4 -1°; O2-C3-C5-C6 -164°; C5-C6-P7-C8 -66°	5.41
4	C1-O2-C3-O4 0°; O2-C3-C5-C6 -160°; C5-C6-P7-C8 -70°	5.41